## Bond dissociation enthalpy by substituent, calculated (gas phase, 298.15 K, machine-learned potential, ±2 kJ/mol)

substituent: molecule, product, bond dissociation enthalpy (kJ/mol)
4-pyridyl: O=C(O)CCc1ccncc1, O=C(O)C[CH]c1ccncc1 + [H], 373
nitroamino: O=C(O)CCN[N+](=O)[O-], O=C(O)C[CH]N[N+](=O)[O-] + [H], 393
acetamido: CC(=O)NCCC(=O)O, CC(=O)N[CH]CC(=O)O + [H], 394
isopropenyl: C=C(C)CCC(=O)O, C=C(C)[CH]CC(=O)O + [H], 364
diazomethyl: [N-]=[N+]=CCCC(=O)O, [N-]=[N+]=C[CH]CC(=O)O + [H], 323
benzyl: O=C(O)CCCc1ccccc1, O=C(O)C[CH]Cc1ccccc1 + [H], 417
oxiranyl: O=C(O)CCC1CO1, O=C(O)C[CH]C1CO1 + [H], 415
acetoxy: CC(=O)OCCC(=O)O, CC(=O)O[CH]CC(=O)O + [H], 413
formyl: O=CCCC(=O)O, O=C[CH]CC(=O)O + [H], 386
ethyl: CCCCC(=O)O, CC[CH]CC(=O)O + [H], 416
phosphonooxy: O=C(O)CCOP(=O)(O)O, O=C(O)C[CH]OP(=O)(O)O + [H], 409
peroxycarboxy: O=C(O)CCC(=O)OO, O=C(O)C[CH]C(=O)OO + [H], 400
fluoro: O=C(O)CCF, O=C(O)C[CH]F + [H], 420
2-hydroxyethyl: O=C(O)CCCCO, O=C(O)C[CH]CCO + [H], 413
propargyl: C#CCCCC(=O)O, C#CC[CH]CC(=O)O + [H], 422
mercapto: O=C(O)CCS, O=C(O)C[CH]S + [H], 399
cyclobutyl: O=C(O)CCC1CCC1, O=C(O)C[CH]C1CCC1 + [H], 415
carbamoyl: NC(=O)CCC(=O)O, NC(=O)[CH]CC(=O)O + [H], 396
4-cyanophenyl: N#Cc1ccc(CCC(=O)O)cc1, N#Cc1ccc([CH]CC(=O)O)cc1 + [H], 368
2-furyl: O=C(O)CCc1ccco1, O=C(O)C[CH]c1ccco1 + [H], 361
H: CCC(=O)O, [CH2]CC(=O)O + [H], 426
methyl: CCCC(=O)O, C[CH]CC(=O)O + [H], 415
2-thienyl: O=C(O)CCc1cccs1, O=C(O)C[CH]c1cccs1 + [H], 357
difluoromethyl: O=C(O)CCC(F)F, O=C(O)C[CH]C(F)F + [H], 425
chloromethyl: O=C(O)CCCCl, O=C(O)C[CH]CCl + [H], 416
methylthio: CSCCC(=O)O, CS[CH]CC(=O)O + [H], 388
4-aminophenyl: Nc1ccc(CCC(=O)O)cc1, Nc1ccc([CH]CC(=O)O)cc1 + [H], 366